Calculated positions (Å) and forces (meV/Å, ±9), distorted molecules. Atoms in the order of the SMILES, hydrogens last

# COC/C=C\N(C)COc1ccccc1

Energy above the relaxed shape: 2947 meV

atom	x (Å)	y (Å)	z (Å)	Fx (meV/Å)	Fy (meV/Å)	Fz (meV/Å)
C1	3.340	-1.284	-1.384	3516	-723	1678
O2	2.175	-1.143	-0.722	-3226	134	-288
C3	1.002	-1.040	-1.719	239	-1677	3102
C4	1.079	0.155	-2.494	503	-44	-1801
C5	0.817	1.403	-2.165	-438	663	42
N6	0.411	1.901	-1.003	-1598	3720	3435
C7	-0.429	3.233	-1.023	-129	-4725	3487
C8	0.244	1.157	0.238	-2948	2749	-2515
O9	-1.078	0.604	0.123	593	-911	1437
C10	-1.435	-0.261	1.184	6309	3275	-355
C11	-2.652	-0.662	1.116	-8729	-4465	900
C12	-3.158	-1.613	2.144	3260	2966	-1598
C13	-2.233	-1.891	3.195	-10321	-4785	431
C14	-1.068	-1.438	3.283	8119	4618	-2046
C15	-0.537	-0.555	2.239	-5215	-2554	550
H16	4.145	-1.485	-0.556	-1228	401	-1471
H17	3.406	-2.151	-2.037	-287	-187	-360
H18	3.662	-0.395	-1.902	51	400	-462
H19	1.117	-1.951	-2.327	-408	327	168
H20	0.087	-1.089	-1.025	1367	-101	-1203
H21	1.450	0.102	-3.491	303	-409	-606
H22	0.925	2.189	-2.878	138	190	-712
H23	-1.455	2.929	-1.194	-161	345	-180
H24	-0.048	3.850	-1.695	1505	2522	-3259
H25	-0.343	3.716	-0.038	-25	-410	-290
H26	0.992	0.494	0.224	2525	-3059	409
H27	0.297	1.796	1.111	-13	342	30
H28	-3.412	-0.394	0.293	1756	-212	1256
H29	-4.158	-1.972	2.089	-405	-297	146
H30	-2.732	-2.597	3.961	1375	1124	-903
H31	-0.366	-1.660	4.041	292	-370	885
H32	0.408	-0.233	2.273	3279	1154	94

Bond to hydrogen, length, relaxed length, force on H away from its neighbour:
C1–H16 1.172 1.086 -1951
C1–H17 1.087 1.095 348
C1–H18 1.078 1.093 567
C3–H19 1.101 1.094 -406
C3–H20 1.149 1.087 -1810
C4–H21 1.065 1.082 693
C5–H22 1.067 1.083 630
C7–H23 1.084 1.093 84
C7–H24 0.989 1.088 4369
C7–H25 1.100 1.089 -441
C8–H26 1.000 1.089 3913
C8–H27 1.083 1.092 225
C11–H28 1.152 1.080 -2105
C12–H29 1.064 1.080 473
C13–H30 1.155 1.080 -1880
C14–H31 1.057 1.081 907
C15–H32 0.999 1.078 3477

# COC=C=O

Energy above the relaxed shape: 1628 meV

atom	x (Å)	y (Å)	z (Å)	Fx (meV/Å)	Fy (meV/Å)	Fz (meV/Å)
C1	-0.339	0.110	1.237	5302	1021	8036
O2	0.297	0.673	0.256	1882	4417	-3075
C3	0.517	-0.004	-0.867	5266	-2920	5739
C4	-0.083	-0.042	-1.931	-4136	355	-5576
O5	-0.678	-0.072	-2.931	53	-29	-593
H6	-0.409	0.961	2.052	-497	-1644	-1466
H7	-1.202	-0.230	0.974	-5326	-2612	-1074
H8	0.413	-0.629	1.835	-2028	736	-1411
H9	1.294	-0.806	-0.732	-515	676	-578

Bond to hydrogen, length, relaxed length, force on H away from its neighbour:
C1–H6 1.180 1.086 -2168
C1–H7 0.964 1.090 5981
C1–H8 1.212 1.092 -2403
C3–H9 1.125 1.080 -907

# O=C(/C=C(/O)CF)CBr

Energy above the relaxed shape: 465 meV

atom	x (Å)	y (Å)	z (Å)	Fx (meV/Å)	Fy (meV/Å)	Fz (meV/Å)
O1	-1.527	-0.710	0.340	-807	-553	-162
C2	-0.953	0.310	0.650	3157	47	-672
C3	0.426	0.633	0.113	-885	-1673	-732
C4	1.008	-0.257	-0.817	-808	4202	3486
O5	2.159	0.118	-1.306	1790	-815	-1520
C6	0.453	-1.506	-1.226	-907	-1663	-1919
F7	1.377	-2.111	-2.145	-856	324	705
C8	-1.524	1.275	1.604	149	1250	849
Br9	-0.426	1.444	3.262	-377	-174	-721
H10	0.955	1.529	0.472	-229	-591	-504
H11	2.480	-0.592	-1.918	-306	802	677
H12	-0.512	-1.325	-1.724	444	-362	-103
H13	0.260	-2.177	-0.414	136	-444	331
H14	-2.502	0.995	1.925	-518	-259	194
H15	-1.532	2.280	1.183	19	-89	88

Bond to hydrogen, length, relaxed length, force on H away from its neighbour:
C3–H10 1.101 1.081 -756
O5–H11 0.991 0.965 -1092
C6–H12 1.101 1.086 -402
C6–H13 1.071 1.086 505
C8–H14 1.067 1.082 601
C8–H15 1.090 1.086 -116

# C1=C[C@@H]2C(=C1)C=C[C@@H]2c1ccccc1

Energy above the relaxed shape: 8635 meV

atom	x (Å)	y (Å)	z (Å)	Fx (meV/Å)	Fy (meV/Å)	Fz (meV/Å)
C1	-0.326	-2.866	-0.197	794	4279	-2099
C2	-1.142	-1.730	-0.263	3928	-3913	-1222
C3	-0.635	-0.979	-1.419	-2057	4124	4065
C4	0.575	-1.546	-1.753	3357	11911	-7836
C5	0.824	-2.522	-1.122	4891	-13478	6806
C6	1.450	-0.219	-2.443	1188	-6492	1349
C7	0.953	0.818	-1.883	-3033	5705	-1640
C8	-0.475	0.575	-1.130	1296	-836	-7196
C9	-0.321	1.054	0.144	3513	-2378	5986
C10	-1.153	1.882	0.720	-3839	4685	3038
C11	-1.084	2.373	2.076	12318	-11788	-4142
C12	-0.010	1.766	2.977	-2330	-4051	-19963
C13	0.842	0.712	2.436	-2589	3834	-1260
C14	0.723	0.465	1.065	-2009	1402	-180
H15	-0.410	-3.778	0.261	-444	-1806	1392
H16	-2.080	-1.903	-0.016	-4421	329	1515
H17	-1.208	-1.134	-2.235	-2709	-43	-2554
H18	1.782	-3.230	-1.143	-2049	1789	-43
H19	2.500	-0.363	-2.727	-722	159	-685
H20	1.244	1.907	-2.421	-597	-2619	2321
H21	-1.286	1.107	-1.721	945	-331	895
H22	-2.020	2.356	0.210	723	-639	-292
H23	-1.631	2.937	2.465	-8606	8725	5356
H24	-0.048	1.967	3.796	-222	4221	16738
H25	1.655	0.556	3.074	1232	-1432	411
H26	1.345	-0.213	0.598	1439	-1358	-762

Bond to hydrogen, length, relaxed length, force on H away from its neighbour:
C1–H15 1.024 1.080 2267
C2–H16 0.985 1.078 4531
C3–H17 1.009 1.098 3610
C5–H18 1.191 1.079 -2710
C6–H19 1.097 1.081 -534
C7–H20 1.249 1.081 -3422
C8–H21 1.136 1.091 -1296
C10–H22 1.112 1.082 -702
C11–H23 0.877 1.081 13359
C12–H24 0.844 1.081 17254
C13–H25 1.045 1.080 1423
C14–H26 1.032 1.082 2105

# NCC[C@@H](O)[SiH3]

Energy above the relaxed shape: 2817 meV

atom	x (Å)	y (Å)	z (Å)	Fx (meV/Å)	Fy (meV/Å)	Fz (meV/Å)
N1	-0.001	-1.018	-2.050	-236	-912	13991
C2	1.160	-0.427	-1.302	1328	3915	105
C3	0.878	-0.200	0.184	-7198	-3164	-869
C4	-0.545	0.621	0.345	707	-1233	2492
O5	-1.689	-0.204	-0.085	1394	1789	399
Si6	-0.992	0.837	2.207	1229	4096	-1619
H7	0.171	-1.987	-1.775	-1151	-245	58
H8	0.171	-1.056	-2.873	2700	216	-13154
H9	2.195	-0.890	-1.266	-1243	-74	-1185
H10	1.263	0.697	-1.731	152	-2533	732
H11	0.612	-1.203	0.775	660	1584	-1528
H12	1.518	0.243	0.800	3414	2126	1682
H13	-0.417	1.644	-0.066	-514	-632	-497
H14	-1.311	-0.362	-0.938	-625	-1167	-1630
H15	0.159	1.764	2.736	-826	-833	-144
H16	-2.215	1.742	2.337	452	-873	-2
H17	-0.971	-0.341	2.907	-243	-2059	1170

Bond to hydrogen, length, relaxed length, force on H away from its neighbour:
N1–H7 1.022 1.012 54
N1–H8 0.842 1.012 13405
C2–H9 1.134 1.094 -1141
C2–H10 1.207 1.091 -2605
C3–H11 1.194 1.095 -2234
C3–H12 0.993 1.094 4194
C4–H13 1.110 1.101 -458
O5–H14 0.946 0.969 1415
Si6–H15 1.570 1.482 -1146
Si6–H16 1.527 1.474 -880
Si6–H17 1.370 1.476 2364

# C/C(=C\Oc1ccccc1)[S@@](C)=O

Energy above the relaxed shape: 1840 meV

atom	x (Å)	y (Å)	z (Å)	Fx (meV/Å)	Fy (meV/Å)	Fz (meV/Å)
C1	-1.821	2.113	0.713	1211	-5686	-9
C2	-0.529	1.366	1.191	-4956	6807	2748
C3	-0.037	0.369	0.672	1898	-6191	-5642
O4	-0.658	-0.202	-0.507	293	921	1896
C5	0.127	-0.947	-1.302	864	-2616	-2142
C6	-0.440	-2.055	-2.007	-3470	1585	1425
C7	0.259	-2.782	-2.945	-1945	-1770	-331
C8	1.568	-2.565	-3.135	3458	1927	-61
C9	2.224	-1.473	-2.460	-3742	-2792	-666
C10	1.498	-0.739	-1.581	-815	1486	1582
S11	0.325	2.108	2.542	1418	-784	621
C12	-0.827	1.742	3.893	-2335	-2423	-5095
O13	1.521	1.225	2.774	-578	727	3
H14	-2.047	1.852	-0.307	-10	-40	-246
H15	-1.713	3.069	0.840	814	5522	403
H16	-2.624	1.827	1.346	-873	-514	424
H17	0.890	-0.080	0.893	794	-485	635
H18	-1.607	-2.248	-1.873	2701	395	-189
H19	-0.284	-3.601	-3.481	653	864	532
H20	2.219	-3.095	-3.815	-430	-399	-187
H21	3.208	-1.296	-2.612	2796	555	-431
H22	2.008	0.041	-1.052	138	494	185
H23	-1.769	2.204	3.592	-18	202	306
H24	-1.006	0.650	3.884	358	521	214
H25	-0.478	2.089	4.742	1776	1697	4025

Bond to hydrogen, length, relaxed length, force on H away from its neighbour:
C1–H14 1.077 1.087 245
C1–H15 0.970 1.091 5583
C1–H16 1.062 1.090 1051
C3–H17 1.053 1.083 1039
C6–H18 1.190 1.080 -2733
C7–H19 1.119 1.082 -1204
C8–H20 1.080 1.081 54
C9–H21 1.011 1.080 2882
C10–H22 1.072 1.080 517
C12–H23 1.092 1.089 17
C12–H24 1.107 1.088 -574
C12–H25 0.981 1.088 4714

# C/N=C(/CO)OC(C)=O

Energy above the relaxed shape: 1823 meV

atom	x (Å)	y (Å)	z (Å)	Fx (meV/Å)	Fy (meV/Å)	Fz (meV/Å)
C1	1.015	0.449	1.878	74	-342	-130
N2	-0.026	-0.516	1.585	-675	1138	1255
C3	-0.343	-0.784	0.403	-1480	-3689	2330
C4	-1.429	-1.760	0.081	-827	-195	964
O5	-1.942	-2.362	1.235	-370	-194	153
O6	0.340	-0.678	-0.657	2168	6030	-4575
C7	0.065	1.039	-1.032	-532	364	654
C8	0.844	1.436	-2.246	163	-711	95
O9	-0.650	1.743	-0.378	1482	-2462	-957
H10	1.536	0.136	2.778	40	25	9
H11	1.735	0.561	1.067	133	16	-31
H12	0.548	1.414	2.067	11	6	45
H13	-2.212	-1.219	-0.461	-86	-5	-60
H14	-1.026	-2.518	-0.596	36	70	110
H15	-1.515	-1.911	1.976	15	42	-63
H16	1.908	1.356	-2.031	-43	-62	49
H17	0.596	2.457	-2.515	-106	19	108
H18	0.620	0.759	-3.066	-4	-48	43

Bond to hydrogen, length, relaxed length, force on H away from its neighbour:
C1–H10 1.086 1.086 19
C1–H11 1.090 1.090 113
C1–H12 1.089 1.089 8
C4–H13 1.095 1.095 89
C4–H14 1.093 1.093 -103
O5–H15 0.967 0.967 -22
C8–H16 1.088 1.088 -28
C8–H17 1.085 1.085 15
C8–H18 1.087 1.087 -2

# N=C(CC(N)=O)OCCCl

Energy above the relaxed shape: 2548 meV

atom	x (Å)	y (Å)	z (Å)	Fx (meV/Å)	Fy (meV/Å)	Fz (meV/Å)
N1	-1.311	1.396	-0.077	2204	-2088	2967
C2	-1.002	0.137	-0.018	-2020	1275	-3063
C3	-1.374	-0.928	-1.139	4941	3046	2031
C4	-0.097	-1.059	-2.082	-7371	-356	-48
N5	1.010	-1.243	-1.565	4012	350	9422
O6	-0.254	-1.201	-3.245	-1062	300	-4016
O7	-0.244	-0.398	0.903	791	-463	2193
C8	0.136	0.445	2.059	-4494	353	-1866
C9	1.249	1.231	1.685	1355	-277	-6457
Cl10	2.619	0.208	1.279	1566	-1220	208
H11	-1.885	1.662	-0.803	-1424	168	-2025
H12	-2.205	-0.559	-1.562	-2527	1158	-2278
H13	-1.602	-1.793	-0.654	-290	-2733	1137
H14	1.201	-1.043	-0.509	-523	-571	-2783
H15	1.755	-1.259	-2.126	3336	-261	-2523
H16	-0.724	1.172	2.145	674	-740	283
H17	0.173	-0.181	2.911	488	-642	620
H18	1.570	1.818	2.422	1076	2915	2529
H19	1.169	1.686	0.540	-733	-217	3667

Bond to hydrogen, length, relaxed length, force on H away from its neighbour:
N1–H11 0.963 1.014 2422
C3–H12 1.003 1.084 3481
C3–H13 1.018 1.090 2930
N5–H14 1.092 1.004 -2888
N5–H15 0.933 1.004 4186
C8–H16 1.129 1.089 -968
C8–H17 1.058 1.085 896
C9–H18 0.995 1.087 3939
C9–H19 1.235 1.084 -3433